## Computed deprotonation enthalpies (gas phase, 298.15 K, machine-learned potential, ±0.03 eV)

### CN(C)c1ccc2nc(C#N)[nH]c2c1

ion formed                  atom  deprotonation enthalpy (eV)
CN(C)c1ccc2nc(C#N)[n-]c2c1  N     14.151

### COC(=O)CNC(=O)OCCc1ccccc1

ion formed                     atom  deprotonation enthalpy (eV)
COC(=O)C[N-]C(=O)OCCc1ccccc1   N     15.313
COC(=O)[CH-]NC(=O)OCCc1ccccc1  C     15.631